Relaxed molecules, calculated positions (Å). Atoms in the order of the SMILES, hydrogens last

**C=C(C)[C@@H](C=O)/C=C\CF**

C1: at (-0.082, -1.801, 1.297)
C2: at (-0.340, -1.132, 0.171)
C3: at (-1.649, -1.228, -0.552)
C4: at (0.723, -0.251, -0.466)
C5: at (1.256, -1.026, -1.660)
O6: at (1.063, -0.735, -2.813)
C7: at (0.223, 1.110, -0.859)
C8: at (0.058, 2.133, -0.018)
C9: at (0.307, 2.090, 1.450)
F10: at (1.089, 3.179, 1.821)
H11: at (-0.822, -2.451, 1.742)
H12: at (0.871, -1.711, 1.801)
H13: at (-2.311, -1.938, -0.063)
H14: at (-2.141, -0.256, -0.585)
H15: at (-1.501, -1.543, -1.587)
H16: at (1.551, -0.173, 0.243)
H17: at (1.820, -1.936, -1.390)
H18: at (-0.018, 1.240, -1.906)
H19: at (-0.303, 3.080, -0.398)
H20: at (0.828, 1.186, 1.759)
H21: at (-0.626, 2.163, 2.009)

Double bonds: C1=C2, C5=O6, C7=C8

Angles: C1–C2–C3 123°, C1–C2–C4 121°, C3–C2–C4 116°, C2–C4–C5 106°, C2–C4–C7 114°, C5–C4–C7 112°, C4–C5–O6 125°, C4–C7–C8 125°, C7–C8–C9 125°, C8–C9–F10 110°

C4 [C@@H]: H16, C5, C7 clockwise seen from C2
C7=C8 Z: C4 and C9 on the same side

**CC(=O)N/C=C/C=C\C=C/P(C)C**

C1: at (1.473, 1.163, -6.096)
C2: at (0.373, 1.403, -5.095)
O3: at (-0.671, 1.954, -5.376)
N4: at (0.628, 0.919, -3.833)
C5: at (-0.299, 0.990, -2.803)
C6: at (-0.081, 0.519, -1.565)
C7: at (-1.091, 0.617, -0.536)
C8: at (-0.990, 0.197, 0.745)
C9: at (0.180, -0.427, 1.329)
C10: at (0.280, -0.862, 2.602)
P11: at (-1.034, -0.765, 3.853)
C12: at (-0.968, -2.507, 4.440)
C13: at (-0.057, 0.015, 5.203)
H14: at (1.313, 0.193, -6.568)
H15: at (1.421, 1.929, -6.862)
H16: at (2.461, 1.164, -5.637)
H17: at (1.513, 0.475, -3.659)
H18: at (-1.224, 1.467, -3.092)
H19: at (0.870, 0.054, -1.334)
H20: at (-2.025, 1.075, -0.842)
H21: at (-1.842, 0.333, 1.396)
H22: at (1.048, -0.550, 0.691)
H23: at (1.223, -1.311, 2.912)
H24: at (-1.574, -2.605, 5.340)
H25: at (0.053, -2.821, 4.666)
H26: at (-1.382, -3.164, 3.677)
H27: at (-0.628, -0.028, 6.130)
H28: at (0.901, -0.488, 5.353)
H29: at (0.126, 1.061, 4.962)

Double bonds: C2=O3, C5=C6, C7=C8, C9=C10

Angles: C1–C2–O3 123°, C1–C2–N4 115°, O3–C2–N4 122°, C2–N4–C5 123°, N4–C5–C6 124°, C5–C6–C7 121°, C6–C7–C8 127°, C7–C8–C9 125°, C8–C9–C10 125°, C9–C10–P11 125°, C10–P11–C12 98°, C10–P11–C13 98°, C12–P11–C13 99°

C5=C6 E: N4 and C7 on opposite sides
C7=C8 Z: C6 and C9 on the same side
C9=C10 Z: C8 and P11 on the same side